**Conformers, calculated (gas phase, atoms numbered as in the SMILES, hydrogens last, ±0.1 kcal/mol)**

CS[C@]1(NC(C)=O)CC[C@H](C(=O)[C@@H](O)NC(C)=O)C1

conformer: shape | relative energy (kcal/mol)
1: C1-S2-C3-N4 102°; S2-C3-N4-C5 -68°; C3-N4-C5-C6 172°; C9-C10-C11-O12 -2°; C10-C11-C13-O14 27°; hydrogen bond O14-H···O18 2.04 Å | 0.00
2: C1-S2-C3-N4 -66°; S2-C3-N4-C5 -69°; C3-N4-C5-C6 176°; C9-C10-C11-O12 -139°; C10-C11-C13-O14 30°; hydrogen bond O14-H···O18 2.00 Å | 0.21
3: C1-S2-C3-N4 -68°; S2-C3-N4-C5 153°; C3-N4-C5-C6 178°; C9-C10-C11-O12 -78°; C10-C11-C13-O14 -173°; hydrogen bond O14-H···O12 1.97 Å | 0.59
4: C1-S2-C3-N4 68°; S2-C3-N4-C5 -155°; C3-N4-C5-C6 -178°; C9-C10-C11-O12 -108°; C10-C11-C13-O14 7°; hydrogen bond O14-H···O18 2.20 Å | 1.41
5: C1-S2-C3-N4 -53°; S2-C3-N4-C5 -59°; C3-N4-C5-C6 -20°; C9-C10-C11-O12 -13°; C10-C11-C13-O14 21°; hydrogen bond O14-H···O18 2.04 Å | 2.14

CS[C@]1(NC(C)=O)CC[C@@H](C(=O)[C@@H](O)NC(C)=O)C1

1: C1-S2-C3-N4 64°; S2-C3-N4-C5 -90°; C3-N4-C5-C6 177°; C9-C10-C11-O12 76°; C10-C11-C13-O14 179°; hydrogen bond O14-H···O12 1.95 Å | 0.00
2: C1-S2-C3-N4 173°; S2-C3-N4-C5 -82°; C3-N4-C5-C6 -168°; C9-C10-C11-O12 105°; C10-C11-C13-O14 28°; hydrogen bond N4-H···O12 2.13 Å; hydrogen bond O14-H···O18 2.16 Å | 1.54
3: C1-S2-C3-N4 65°; S2-C3-N4-C5 70°; C3-N4-C5-C6 -173°; C9-C10-C11-O12 25°; C10-C11-C13-O14 179°; hydrogen bond O14-H···O12 2.08 Å | 1.85
4: C1-S2-C3-N4 -60°; S2-C3-N4-C5 -73°; C3-N4-C5-C6 -176°; C9-C10-C11-O12 -86°; C10-C11-C13-O14 -176°; hydrogen bond O14-H···O12 1.92 Å | 1.89
5: C1-S2-C3-N4 -62°; S2-C3-N4-C5 -69°; C3-N4-C5-C6 173°; C9-C10-C11-O12 107°; C10-C11-C13-O14 174°; hydrogen bond O14-H···O12 1.96 Å | 1.91

CS[C@]1(NC(C)=O)CC[C@H](C)C1

1: C1-S2-C3-N4 -69°; S2-C3-N4-C5 179°; C3-N4-C5-C6 174° | 0.00
2: C1-S2-C3-N4 66°; S2-C3-N4-C5 172°; C3-N4-C5-C6 -174° | 0.38
3: C1-S2-C3-N4 -61°; S2-C3-N4-C5 92°; C3-N4-C5-C6 -175° | 1.25
4: C1-S2-C3-N4 67°; S2-C3-N4-C5 -90°; C3-N4-C5-C6 172° | 1.30
5: C1-S2-C3-N4 -61°; S2-C3-N4-C5 90°; C3-N4-C5-C6 -174° | 1.39

CS[C@]1(NC(C)=O)CC[C@@H](C)C1

1: C1-S2-C3-N4 69°; S2-C3-N4-C5 180°; C3-N4-C5-C6 -172° | 0.00
2: C1-S2-C3-N4 -74°; S2-C3-N4-C5 -176°; C3-N4-C5-C6 173° | 0.77
3: C1-S2-C3-N4 63°; S2-C3-N4-C5 -91°; C3-N4-C5-C6 174° | 1.14
4: C1-S2-C3-N4 60°; S2-C3-N4-C5 -91°; C3-N4-C5-C6 174° | 1.61
5: C1-S2-C3-N4 58°; S2-C3-N4-C5 69°; C3-N4-C5-C6 -171° | 2.37

CS[C@]1(NC(C)=O)CCOC[C@H]1OCc1cc(C)on1

1: C1-S2-C3-N4 97°; S2-C3-N4-C5 -67°; C3-N4-C5-C6 -175°; C11-C12-O13-C14 -66°; C12-O13-C14-C15 -165°; S2 on C3 axial; N4 on C3 equatorial; O13 on C12 axial | 0.00
2: C1-S2-C3-N4 -87°; S2-C3-N4-C5 80°; C3-N4-C5-C6 179°; C11-C12-O13-C14 -101°; C12-O13-C14-C15 74°; S2 on C3 axial; N4 on C3 equatorial; O13 on C12 axial | 0.16
3: C1-S2-C3-N4 52°; S2-C3-N4-C5 -93°; C3-N4-C5-C6 -174°; C11-C12-O13-C14 -91°; C12-O13-C14-C15 -77°; S2 on C3 axial; N4 on C3 equatorial; O13 on C12 axial | 0.59
4: C1-S2-C3-N4 -29°; S2-C3-N4-C5 -60°; C3-N4-C5-C6 -15°; C11-C12-O13-C14 -130°; C12-O13-C14-C15 75°; S2 on C3 equatorial; N4 on C3 axial; O13 on C12 equatorial | 2.54
5: C1-S2-C3-N4 52°; S2-C3-N4-C5 -91°; C3-N4-C5-C6 179°; C11-C12-O13-C14 -85°; C12-O13-C14-C15 -168°; hydrogen bond N4-H···O13 2.03 Å | 3.57

CS[C@]1(NC(N)=O)C[C@H](NO)CCC[C@H]2CSCO[C@H]21

1: C1-S2-C3-N4 58°; S2-C3-N4-C5 75°; C3-N4-C5-N6 -28°; N4-C5-N6-H25 -28°; C8-C9-N10-O11 177°; C14 on C15 axial; C3 on C20 equatorial | 0.00
2: C1-S2-C3-N4 168°; S2-C3-N4-C5 -69°; C3-N4-C5-N6 1°; N4-C5-N6-H25 41°; C8-C9-N10-O11 -53°; C14 on C15 axial; C3 on C20 equatorial | 2.07
3: C1-S2-C3-N4 61°; S2-C3-N4-C5 73°; C3-N4-C5-N6 -31°; N4-C5-N6-H25 -24°; C8-C9-N10-O11 167°; C14 on C15 axial; C3 on C20 equatorial | 3.09
4: C1-S2-C3-N4 -175°; S2-C3-N4-C5 77°; C3-N4-C5-N6 167°; N4-C5-N6-H25 163°; C8-C9-N10-O11 70°; C14 on C15 axial; C3 on C20 equatorial; hydrogen bond N4-H···O11 1.99 Å | 3.42
5: C1-S2-C3-N4 -65°; S2-C3-N4-C5 -60°; C3-N4-C5-N6 167°; N4-C5-N6-H25 -169°; C8-C9-N10-O11 177°; C14 on C15 axial; C3 on C20 equatorial; hydrogen bond N4-H···O19 1.99 Å | 4.09